# Calculated heats of reaction (isolated molecules, 298.15 K, from a machine-learned potential, ±0.5 kcal/mol)

reaction: type | reaction enthalpy (kcal/mol) | ΔG (kcal/mol)
- CC(=O)NC(C)OO -> CC(=O)NC(C)=O + O: loss of water from the hydroperoxide | -67.5 | -79.1